Computed conformers of CC(C)[C@@H](C)CO (isolated molecules, atoms numbered as in the SMILES, hydrogens last, ±0.1 kcal/mol)

conformer: shape | relative energy (kcal/mol)
1: C1-C2-C4-C5 64°; C2-C4-C6-O7 55°; C4-C6-O7-H21 179° | 0.00
2: C1-C2-C4-C5 65°; C2-C4-C6-O7 54°; C4-C6-O7-H21 64° | 0.05
3: C1-C2-C4-C5 56°; C2-C4-C6-O7 178°; C4-C6-O7-H21 -176° | 0.48
4: C1-C2-C4-C5 58°; C2-C4-C6-O7 178°; C4-C6-O7-H21 69° | 0.61
5: C1-C2-C4-C5 -63°; C2-C4-C6-O7 -70°; C4-C6-O7-H21 -65° | 1.32